Calculated conformers (gas phase, atoms numbered as in the SMILES, hydrogens last, ±0.4 kJ/mol)

C#C/C=C\OCC(=C)C(C)(C)C:

conformer: shape, relative energy (kJ/mol)
1: C3-C4-O5-C6 168°; C4-O5-C6-C7 -73°; O5-C6-C7-C8 124°; C6-C7-C9-C10 81°, 0.00
2: C3-C4-O5-C6 -170°; C4-O5-C6-C7 76°; O5-C6-C7-C8 12°; C6-C7-C9-C10 -169°, 2.29
3: C3-C4-O5-C6 169°; C4-O5-C6-C7 -178°; O5-C6-C7-C8 -126°; C6-C7-C9-C10 36°, 4.18
4: C3-C4-O5-C6 0°; C4-O5-C6-C7 180°; O5-C6-C7-C8 3°; C6-C7-C9-C10 -177°, 4.46

C#C/C=C/OCC(=C)CC(=O)O:

1: C3-C4-O5-C6 0°; C4-O5-C6-C7 178°; O5-C6-C7-C8 126°; C6-C7-C9-C10 -65°; C7-C9-C10-O11 1°, 0.00
2: C3-C4-O5-C6 -5°; C4-O5-C6-C7 83°; O5-C6-C7-C8 4°; C6-C7-C9-C10 72°; C7-C9-C10-O11 -5°, 0.92
3: C3-C4-O5-C6 -170°; C4-O5-C6-C7 68°; O5-C6-C7-C8 -126°; C6-C7-C9-C10 66°; C7-C9-C10-O11 -1°, 3.87
4: C3-C4-O5-C6 1°; C4-O5-C6-C7 178°; O5-C6-C7-C8 127°; C6-C7-C9-C10 -79°; C7-C9-C10-O11 -115°, 4.84
5: C3-C4-O5-C6 -1°; C4-O5-C6-C7 -178°; O5-C6-C7-C8 -125°; C6-C7-C9-C10 61°; C7-C9-C10-O11 -149°, 6.69

C#C/C=C\OCC(=C)CC(=O)O:

1: C3-C4-O5-C6 -153°; C4-O5-C6-C7 70°; O5-C6-C7-C8 -128°; C6-C7-C9-C10 67°; C7-C9-C10-O11 -3°, 0.00
2: C3-C4-O5-C6 -179°; C4-O5-C6-C7 -165°; O5-C6-C7-C8 -138°; C6-C7-C9-C10 57°; C7-C9-C10-O11 3°, 2.32
3: C3-C4-O5-C6 167°; C4-O5-C6-C7 -79°; O5-C6-C7-C8 126°; C6-C7-C9-C10 71°; C7-C9-C10-O11 57°, 2.73
4: C3-C4-O5-C6 0°; C4-O5-C6-C7 179°; O5-C6-C7-C8 125°; C6-C7-C9-C10 -65°; C7-C9-C10-O11 -1°, 5.00
5: C3-C4-O5-C6 -148°; C4-O5-C6-C7 70°; O5-C6-C7-C8 -139°; C6-C7-C9-C10 55°; C7-C9-C10-O11 99°, 5.65

C#C/C=C\OCC(=C)CO:

1: C3-C4-O5-C6 148°; C4-O5-C6-C7 -70°; O5-C6-C7-C8 139°; C6-C7-C9-O10 -40°; C7-C9-O10-H20 81°, 0.00
2: C3-C4-O5-C6 -167°; C4-O5-C6-C7 176°; O5-C6-C7-C8 133°; C6-C7-C9-O10 78°; C7-C9-O10-H20 -57°, 2.76

C#C/C=C/OCC(=C)N:

1: C3-C4-O5-C6 0°; C4-O5-C6-C7 179°; O5-C6-C7-C8 131°; C6-C7-N9-H17 39°, 0.00
2: C3-C4-O5-C6 -4°; C4-O5-C6-C7 75°; O5-C6-C7-C8 -140°; C6-C7-N9-H17 -34°, 0.44
3: C3-C4-O5-C6 179°; C4-O5-C6-C7 67°; O5-C6-C7-C8 -130°; C6-C7-N9-H17 -164°, 2.93
4: C3-C4-O5-C6 168°; C4-O5-C6-C7 167°; O5-C6-C7-C8 133°; C6-C7-N9-H17 39°, 6.90

C#C/C=C\OCC(=C)N:

1: C3-C4-O5-C6 161°; C4-O5-C6-C7 -71°; O5-C6-C7-C8 132°; C6-C7-N9-H17 164°, 0.00
2: C3-C4-O5-C6 151°; C4-O5-C6-C7 -70°; O5-C6-C7-C8 133°; C6-C7-N9-H17 35°, 0.12
3: C3-C4-O5-C6 173°; C4-O5-C6-C7 -179°; O5-C6-C7-C8 -133°; C6-C7-N9-H17 -39°, 4.37
4: C3-C4-O5-C6 176°; C4-O5-C6-C7 168°; O5-C6-C7-C8 133°; C6-C7-N9-H17 167°, 4.50
5: C3-C4-O5-C6 0°; C4-O5-C6-C7 179°; O5-C6-C7-C8 131°; C6-C7-N9-H17 39°, 5.89